Reaction enthalpies from bond strengths (calculated, isolated molecules, 298.15 K, bond dissociation enthalpies in kJ/mol, ±1.8 kJ/mol)

C=C(C)CO + OO → CC(=CO)CO + O: ΔH -281.8 kJ/mol
  broken: C-H in C=C(C)CO 468.5, O-O in OO 209.5
  formed: C-O in CC(=CO)CO 463.4, H-O in O 496.4